Conformers, computed (gas phase, atoms numbered as in the SMILES, hydrogens last, ±0.004 eV):

NNc1[nH]ccc1S(=O)(=O)C1CCC1:

conformer: shape, ΔE (eV)
- 1: H15-N1-N2-C3 -94°; N1-N2-C3-N4 -27°; C6-C7-S8-O9 157°; C7-S8-C11-C12 54°; hydrogen bond N2-H···O9 2.08 Å, 0.000
- 2: H15-N1-N2-C3 94°; N1-N2-C3-N4 28°; C6-C7-S8-O9 -163°; C7-S8-C11-C12 170°; hydrogen bond N2-H···O9 2.08 Å, 0.003
- 3: H15-N1-N2-C3 94°; N1-N2-C3-N4 27°; C6-C7-S8-O9 -160°; C7-S8-C11-C12 -68°; hydrogen bond N2-H···O9 2.10 Å, 0.005
- 4: H15-N1-N2-C3 148°; N1-N2-C3-N4 -28°; C6-C7-S8-O9 160°; C7-S8-C11-C12 52°; hydrogen bond N2-H···O9 2.08 Å, 0.013

NNc1[nH]nc(N)c1CNC(F)(F)F:

- 1: H15-N1-N2-C3 148°; N1-N2-C3-N4 -20°; N5-C6-N7-H19 -6°; C6-C8-C9-N10 126°; C8-C9-N10-C11 176°, 0.000
- 2: H15-N1-N2-C3 147°; N1-N2-C3-N4 -15°; N5-C6-N7-H19 -8°; C6-C8-C9-N10 76°; C8-C9-N10-C11 88°, 0.030
- 3: H15-N1-N2-C3 93°; N1-N2-C3-N4 20°; N5-C6-N7-H19 140°; C6-C8-C9-N10 63°; C8-C9-N10-C11 178°, 0.044
- 4: H15-N1-N2-C3 92°; N1-N2-C3-N4 24°; N5-C6-N7-H19 -16°; C6-C8-C9-N10 -60°; C8-C9-N10-C11 -176°, 0.058
- 5: H15-N1-N2-C3 96°; N1-N2-C3-N4 16°; N5-C6-N7-H19 -11°; C6-C8-C9-N10 -93°; C8-C9-N10-C11 -105°, 0.073